Conformers, computed (isolated molecules, atoms numbered as in the SMILES, hydrogens last, machine-learned potential, ±0.1 kcal/mol)

OCCC[C@H](F)S

| conformer | shape | relative energy (kcal/mol) |
| --- | --- | --- |
| 1 | H8-O1-C2-C3 -81°; O1-C2-C3-C4 76°; C2-C3-C4-C5 -62°; C3-C4-C5-F6 75°; C4-C5-S7-H16 57° | 0.00 |
| 2 | H8-O1-C2-C3 52°; O1-C2-C3-C4 66°; C2-C3-C4-C5 -64°; C3-C4-C5-F6 -52°; C4-C5-S7-H16 45° | 0.73 |
| 3 | H8-O1-C2-C3 178°; O1-C2-C3-C4 -64°; C2-C3-C4-C5 173°; C3-C4-C5-F6 -171°; C4-C5-S7-H16 -169° | 0.85 |
| 4 | H8-O1-C2-C3 82°; O1-C2-C3-C4 -54°; C2-C3-C4-C5 -55°; C3-C4-C5-F6 70°; C4-C5-S7-H16 49° | 0.96 |
| 5 | H8-O1-C2-C3 -64°; O1-C2-C3-C4 -62°; C2-C3-C4-C5 175°; C3-C4-C5-F6 -59°; C4-C5-S7-H16 -169° | 1.01 |

C#C[C@H](CC=C)N=O

| conformer | shape | relative energy (kcal/mol) |
| --- | --- | --- |
| 1 | C2-C3-C4-C5 62°; C3-C4-C5-C6 119°; C2-C3-N7-O8 -128° | 0.00 |
| 2 | C2-C3-C4-C5 -57°; C3-C4-C5-C6 -118°; C2-C3-N7-O8 2° | 0.09 |
| 3 | C2-C3-C4-C5 175°; C3-C4-C5-C6 117°; C2-C3-N7-O8 -126° | 0.19 |
| 4 | C2-C3-C4-C5 66°; C3-C4-C5-C6 -114°; C2-C3-N7-O8 -130° | 0.40 |
| 5 | C2-C3-C4-C5 67°; C3-C4-C5-C6 -118°; C2-C3-N7-O8 124° | 0.89 |

C#C[C@H](CCF)N=O

| conformer | shape | relative energy (kcal/mol) |
| --- | --- | --- |
| 1 | C2-C3-C4-C5 62°; C3-C4-C5-F6 62°; C2-C3-N7-O8 -129° | 0.00 |
| 2 | C2-C3-C4-C5 64°; C3-C4-C5-F6 61°; C2-C3-N7-O8 122° | 0.18 |
| 3 | C2-C3-C4-C5 173°; C3-C4-C5-F6 -63°; C2-C3-N7-O8 -124° | 0.43 |
| 4 | C2-C3-C4-C5 63°; C3-C4-C5-F6 180°; C2-C3-N7-O8 -128° | 1.09 |
| 5 | C2-C3-C4-C5 176°; C3-C4-C5-F6 -177°; C2-C3-N7-O8 -122° | 1.46 |

C#C[C@H](CSC)N=O

| conformer | shape | relative energy (kcal/mol) |
| --- | --- | --- |
| 1 | C2-C3-C4-S5 -179°; C3-C4-S5-C6 -70°; C2-C3-N7-O8 -113° | 0.00 |
| 2 | C2-C3-C4-S5 177°; C3-C4-S5-C6 89°; C2-C3-N7-O8 -116° | 0.14 |
| 3 | C2-C3-C4-S5 67°; C3-C4-S5-C6 -91°; C2-C3-N7-O8 -131° | 0.74 |
| 4 | C2-C3-C4-S5 169°; C3-C4-S5-C6 -81°; C2-C3-N7-O8 113° | 0.77 |
| 5 | C2-C3-C4-S5 175°; C3-C4-S5-C6 176°; C2-C3-N7-O8 -110° | 0.96 |

C#CC[C@H](C)N=O

| conformer | shape | relative energy (kcal/mol) |
| --- | --- | --- |
| 1 | C2-C3-C4-C5 -64°; C3-C4-N6-O7 -130° | 0.00 |
| 2 | C2-C3-C4-C5 -178°; C3-C4-N6-O7 -129° | 0.35 |
| 3 | C2-C3-C4-C5 51°; C3-C4-N6-O7 -133° | 1.22 |
| 4 | C2-C3-C4-C5 -171°; C3-C4-N6-O7 127° | 1.61 |

C#CC[C@H](CB(O)O)N=O

| conformer | shape | relative energy (kcal/mol) |
| --- | --- | --- |
| 1 | C2-C3-C4-C5 -65°; C3-C4-C5-B6 177°; C4-C5-B6-O7 29°; C5-B6-O7-H17 3°; C5-B6-O8-H18 -177°; hydrogen bond O7-H···N9 2.06 Å | 0.00 |
| 2 | C2-C3-C4-C5 -178°; C3-C4-C5-B6 70°; C4-C5-B6-O7 -175°; C5-B6-O7-H17 1°; C5-B6-O8-H18 178° | 2.29 |
| 3 | C2-C3-C4-C5 -54°; C3-C4-C5-B6 82°; C4-C5-B6-O7 -143°; C5-B6-O7-H17 7°; C5-B6-O8-H18 178° | 2.31 |